Computed forces (±9 meV/Å), one bond to hydrogen stretched or pressed. Atoms in the order of the SMILES, hydrogens last

molecule,bond,relaxed length (Å),length (Å),"force on H, away from its neighbour (meV/Å)",energy above the relaxed shape (meV)
O[C@H](COc1ccccc1)[C@H](O)C1CCC1,C3–H19,1.094,1.006,3659,148